## Electron affinities of radicals, computed (isolated molecules, 298.15 K, ±0.03 eV)

radical: anion, electron affinity (eV)
[CH2]C(=O)Nc1nnno1: [CH2-]C(=O)Nc1nnno1, 2.637
[CH2]C(=O)Nc1noc(NN)c1S(=O)(=O)NCCO: [CH2-]C(=O)Nc1noc(NN)c1S(=O)(=O)NCCO, 2.820
CC(=O)Nc1noc([N]N)c1S(=O)(=O)NCCO: CC(=O)Nc1noc([N-]N)c1S(=O)(=O)NCCO, 2.873
CC(=O)[N]c1noc(NN)c1S(=O)(=O)NCCO: CC(=O)[N-]c1noc(NN)c1S(=O)(=O)NCCO, 3.755
CC(=O)Nc1noc(NN)c1S(=O)(=O)[N]CCO: CC(=O)Nc1noc(NN)c1S(=O)(=O)[N-]CCO, 3.838